Calculated bond lengths and angles of C#CCC(=O)[C@H]1[C@H](C#C)C[C@@H](C)CN1CN (gas phase, atoms numbered as in the SMILES, hydrogens last):

| bond | length (Å) |
| --- | --- |
| C1#C2 | 1.205 |
| C2-C3 | 1.459 |
| C3-C4 | 1.526 |
| C4=O5 | 1.208 |
| C4-C6 | 1.535 |
| C6-C7 | 1.544 |
| C7-C8 | 1.463 |
| C8#C9 | 1.207 |
| C7-C10 | 1.536 |
| C10-C11 | 1.523 |
| C11-C12 | 1.520 |
| C11-C13 | 1.530 |
| C13-N14 | 1.451 |
| N14-C15 | 1.455 |
| C15-N16 | 1.451 |
| N14-C6 | 1.445 |

| angle | value (degrees) |
| --- | --- |
| C1-C2-C3 | 178.4 |
| C2-C3-C4 | 113.2 |
| C3-C4-O5 | 120.5 |
| C3-C4-C6 | 116.4 |
| O5-C4-C6 | 123.1 |
| C4-C6-C7 | 109.8 |
| C4-C6-N14 | 108.5 |
| C7-C6-N14 | 116.1 |
| C6-C7-C8 | 111.5 |
| C6-C7-C10 | 110.4 |
| C8-C7-C10 | 111.7 |
| C7-C8-C9 | 179.1 |
| C7-C10-C11 | 111.9 |
| C10-C11-C12 | 111.2 |